Bond strengths of N#Cc1cccc2cc(S)[nH]c12 (computed, isolated molecules, 298.15 K, some bonds left out, from a machine-learned potential, ±2 kJ/mol)

| bond | radicals formed | bond dissociation enthalpy (kJ/mol) |
| --- | --- | --- |
| S-H | N#Cc1cccc2cc([S])[nH]c12 + [H] | 308.5 |
| N-H | N#Cc1cccc2c1[N]C(S)=C2 + [H] | 384.6 |
| C-S | N#Cc1cccc2c[c][nH]c12 + [SH] | 396.4 |
| C-H | N#Cc1cc[c]c2cc(S)[nH]c12 + [H] | 475.1 |
| C-H | N#Cc1c[c]cc2cc(S)[nH]c12 + [H] | 476.0 |
| C-H | N#Cc1[c]ccc2cc(S)[nH]c12 + [H] | 480.2 |
| C-H | N#Cc1cccc2[c]c(S)[nH]c12 + [H] | 505.5 |